Computed geometry (isolated molecules, Å, at the energy minimum)

S[C@H]1CO[C@H](S)C1, C4H8OS2

Rotational constants (GHz): 4.828, 0.983, 0.928

15
S[C@H]1CO[C@H](S)C1
S -2.39 -0.72 -0.77
O 0.30 -0.91 -0.88
C -0.77 -0.87 0.04
S 2.23 0.49 1.29
C -0.55 0.39 0.92
H -0.74 -1.80 0.60
H 1.72 0.41 -1.53
C 0.75 0.99 0.36
H 0.74 2.07 0.39
H 2.15 -0.81 0.97
C 0.74 0.43 -1.05
H -0.48 0.14 1.97
H -2.34 -1.90 -1.41
H -1.38 1.09 0.78
H 0.03 0.99 -1.68

[N-]=[N+]=NC(=O)[C@H]1C[C@@H](C=O)CO1, C6H7N3O3

Rotational constants (GHz): 1.643, 0.755, 0.633

19
[N-]=[N+]=NC(=O)[C@H]1C[C@@H](C=O)CO1
H 2.09 0.32 0.94
O -0.46 0.88 1.73
H -0.98 -2.05 0.64
C -0.14 -0.90 -1.04
C -0.37 -1.17 0.45
O 0.91 -1.38 0.99
H 1.78 -0.27 -1.86
N -2.43 0.04 0.83
O -0.18 1.92 -1.31
H 1.73 2.05 -0.71
N -3.55 1.98 1.61
H 2.73 -1.12 0.11
H 0.02 -1.85 -1.54
C 0.87 1.42 -1.00
C -1.04 0.03 1.10
C 1.84 -0.53 0.30
H -0.96 -0.37 -1.52
C 1.14 -0.07 -1.00
N -2.98 1.08 1.26

[N-]=[N+]=N[C@H]1C[C@H](CN)CO1, C5H10N4O

Rotational constants (GHz): 3.413, 0.693, 0.667

20
[N-]=[N+]=N[C@H]1C[C@H](CN)CO1
C -1.38 -1.15 -0.49
H -0.93 0.43 -1.92
C 0.31 0.44 -0.10
N -3.30 -0.88 0.69
H 0.06 -0.22 1.98
N -4.05 -1.31 1.43
N 2.34 1.51 0.71
H 0.26 -0.88 -1.81
H -1.74 -2.02 -1.03
H 1.85 2.35 0.98
H 1.27 -1.13 1.07
H 2.30 0.06 -0.77
C 0.31 -0.62 1.00
C -0.42 -0.26 -1.24
H -0.28 1.30 0.23
O -0.68 -1.61 0.63
N -2.55 -0.31 -0.10
H 3.29 1.78 0.50
C 1.70 0.92 -0.46
H 1.64 1.60 -1.32

[N-]=[N+]=N[C@H]1C[C@@H](CN)CO1, C5H10N4O

Rotational constants (GHz): 2.376, 0.853, 0.787

20
[N-]=[N+]=N[C@H]1C[C@@H](CN)CO1
O -0.44 1.03 1.59
C -0.75 1.11 -0.71
H -0.21 1.27 -1.64
N 1.43 1.63 0.22
H -0.29 2.80 0.64
C 0.13 -1.25 -1.09
H 0.46 -0.84 1.38
H 0.75 -3.21 -1.01
C -0.50 -0.35 1.20
C -0.04 1.75 0.47
N 0.03 -2.63 -0.60
N 2.81 2.20 2.05
C -0.83 -0.37 -0.31
H -1.25 -0.83 1.82
H -1.85 -0.74 -0.46
N 2.10 1.95 1.21
H -1.74 1.55 -0.80
H 1.15 -0.90 -0.91
H -0.86 -3.03 -0.88
H -0.07 -1.15 -2.16

c1ccc([C@H]2C[C@H](C3CC3)CO2)cc1, C13H16O

Rotational constants (GHz): 1.289, 0.398, 0.373

30
c1ccc([C@H]2C[C@H](C3CC3)CO2)cc1
C -1.58 -0.44 -0.49
H 0.30 -1.03 -1.46
C -0.33 -1.32 -0.62
H 0.82 -0.12 0.74
C -0.87 -1.07 1.65
C -1.10 1.30 -2.23
C 2.78 -1.97 0.65
C 0.34 -1.10 0.73
C -1.25 2.02 0.05
H -1.16 0.51 -2.97
C -0.75 3.62 -1.68
C -0.82 2.60 -2.63
H -1.45 1.79 1.09
H 2.44 -0.80 2.50
C -1.31 0.99 -0.89
H 2.75 -2.57 2.79
H -2.41 -0.83 -1.08
H 3.02 -1.08 0.08
H 0.98 -3.15 1.13
H -0.66 2.82 -3.68
H -0.93 4.11 0.40
H -0.62 -2.36 -0.72
H -1.13 -2.08 1.99
H -0.53 4.63 -1.99
H -0.73 -0.44 2.53
C 2.44 -1.80 2.10
C -0.97 3.32 -0.34
H 3.33 -2.86 0.36
C 1.36 -2.14 1.10
O -1.96 -0.54 0.89

c1ccc([C@H]2C[C@@H](C3CC3)CO2)cc1, C13H16O

Rotational constants (GHz): 1.988, 0.311, 0.298

30
c1ccc([C@H]2C[C@@H](C3CC3)CO2)cc1
H 1.58 1.69 1.97
H -0.31 3.96 1.09
C 1.20 2.35 1.20
H -2.15 -5.25 -0.19
C 0.52 3.60 1.68
C 0.03 -2.66 -0.39
H 2.73 3.89 1.70
H -2.85 -1.20 -1.39
H 2.34 1.34 -1.43
C 1.89 3.67 1.06
H -0.13 -0.01 1.11
C 0.68 1.64 -0.02
H 0.30 2.38 -0.72
H 1.08 -2.42 -0.24
C -0.35 -0.25 -1.02
H 0.24 -4.72 0.18
O 1.02 -0.24 -1.42
H -3.70 -3.48 -0.97
H -0.95 0.22 -1.80
H -1.39 1.03 0.43
C -1.78 -4.25 -0.36
C -2.18 -1.97 -1.04
C 1.73 0.78 -0.72
C -0.44 -3.95 -0.16
H 0.44 3.76 2.74
C -0.84 -1.66 -0.82
H 1.96 4.08 0.06
C -0.40 0.60 0.25
H 2.39 0.32 0.02
C -2.65 -3.26 -0.80